**Computed proton affinities (isolated molecules, 298.15 K, machine-learned potential, ±0.5 kcal/mol)**

O=C(NCF)OCCO

ion formed	atom	proton affinity (kcal/mol)
OCCOC(=[OH+])NCF	O	211.5
O=C(NCF)[OH+]CCO	O	185.1

C=CN(CCO)C(=O)O

ion formed	atom	proton affinity (kcal/mol)
C=CN(CCO)C(O)=[OH+]	O	212.5

CN(C)c1ccns1

ion formed	atom	proton affinity (kcal/mol)
CN(C)c1cc[nH+]s1	N	227.1
C[NH+](C)c1ccns1	N	209.7